**Calculated tautomeric equilibria (gas phase, 298.15 K, ±0.3 to 0.8 kcal/mol)**

tautomer A: tautomer B, ΔH (A to B) (kcal/mol), ΔG (A to B) (kcal/mol), B at equilibrium (%)
COc1ccc(CC(C)OC(=O)CC(N)=O)cc1: COc1ccc(CC(C)OC(O)=CC(N)=O)cc1, 13.1, 13.0, <1
COc1ccc(CC(C)OC(=O)CC(N)=O)cc1: COc1ccc(CC(C)OC(O)=CC(=N)O)cc1, 33.1, 32.6, <1
COc1ccc(CC(C)OC(=O)CC(N)=O)cc1: COc1ccc(CC(C)OC(=O)C=C(N)O)cc1, 9.9, 9.8, <1
COc1ccc(CC(C)OC(=O)CC(N)=O)cc1: COc1ccc(CC(C)OC(=O)CC(=N)O)cc1, 15.8, 15.2, <1
C=C(O)CC(N)=O: CC(O)=CC(=N)O, 2.2, 2.9, <1
C=C(O)CC(N)=O: CC(=O)C=C(N)O, -7.0, -7.1, >99
C=C(O)CC(N)=O: CC(=O)CC(N)=O, -10.6, -11.3, >99
C=C(O)CC(N)=O: C=C(O)C=C(N)O, 17.4, 17.5, <1
CC(=O)OCNS(=O)(=O)c1cccc(C2CC2)c1: C=C(O)OCNS(=O)(=O)c1cccc(C2CC2)c1, 28.3, 28.5, <1
NC(=S)CB(O)O: N=C(S)CB(O)O, 8.0, 7.8, <1
NC(=S)CB(O)O: NC(S)=CB(O)O, 12.1, 12.0, <1